# Proton affinities (computed, gas phase, 298.15 K, ±0.6 kcal/mol)

## COP(=O)(OC)Oc1ccc(O)cc1

ion formed: atom; proton affinity (kcal/mol)
- COP(=[OH+])(OC)Oc1ccc(O)cc1: O; 213.4
- COP(=O)(Oc1ccc(O)cc1)[OH+]C: O; 184.8
- COP(=O)(OC)[OH+]c1ccc(O)cc1: O; 184.5
- COP(=O)(OC)Oc1ccc([OH2+])cc1: O; 180.1

## COP(=O)(OC)Oc1ccc(SC)cc1

- COP(=[OH+])(OC)Oc1ccc(SC)cc1: O; 212.8
- COP(=O)(OC)Oc1ccc([SH+]C)cc1: S; 204.0
- COP(=O)(OC)[OH+]c1ccc(SC)cc1: O; 184.7
- COP(=O)(Oc1ccc(SC)cc1)[OH+]C: O; 184.0

## COP(=O)(OC)c1ccc(CO)cc1

- COP(=[OH+])(OC)c1ccc(CO)cc1: O; 218.9
- COP(=O)([OH+]C)c1ccc(CO)cc1: O; 191.4
- COP(=O)(OC)c1ccc(C[OH2+])cc1: O; 189.4